# Vibrations of C[C@H]1Cc2c(cnnc2C#N)[C@@](F)(C(F)F)[C@H]1NO, C11H11F3N4O, computed (gas phase, harmonic)

Harmonic vibrations (cm^-1): 43, 56, 108, 115, 121, 142, 160, 171, 193, 203, 222, 230, 253, 265, 293, 314, 329, 386, 396, 408, 423, 446, 489, 505, 548, 559, 586, 588, 601, 652, 682, 731, 782, 866, 886, 894, 911, 932, 964, 980, 1032, 1048, 1080, 1092, 1105, 1118, 1127, 1138, 1173, 1192, 1199, 1211, 1249, 1255, 1315, 1318, 1340, 1360, 1365, 1380, 1390, 1407, 1416, 1425, 1433, 1467, 1470, 1495, 1505, 1528, 1592, 1612, 2288, 3017, 3034, 3035, 3064, 3086, 3108, 3124, 3133, 3233, 3510, 3818
Zero-point energy: 139.7 kcal/mol
Entropy at 298.15 K (vibrations below 60 cm^-1 counted as 60): 540.8 J/(mol K)
Rotational constants (GHz): 0.518, 0.351, 0.257